# Bond dissociation enthalpy by substituent, computed (gas phase, 298.15 K, ±2 kJ/mol)

| substituent | molecule | product | bond dissociation enthalpy (kJ/mol) |
| --- | --- | --- | --- |
| isopropyl | CC(C)C1CCCC1 | CC(C)C1C[CH]CC1 + [H] | 401.3 |
| 4-aminophenyl | Nc1ccc(C2CCCC2)cc1 | Nc1ccc(C2C[CH]CC2)cc1 + [H] | 401.4 |
| 4-fluorophenyl | Fc1ccc(C2CCCC2)cc1 | Fc1ccc(C2C[CH]CC2)cc1 + [H] | 402.0 |
| methoxy | COC1CCCC1 | COC1C[CH]CC1 + [H] | 402.0 |
| 2-oxopropyl | CC(=O)CC1CCCC1 | CC(=O)CC1C[CH]CC1 + [H] | 402.3 |
| phenyl | c1ccc(C2CCCC2)cc1 | [CH]1CCC(c2ccccc2)C1 + [H] | 402.4 |
| methoxymethyl | COCC1CCCC1 | COCC1C[CH]CC1 + [H] | 402.4 |
| fluoromethyl | FCC1CCCC1 | FCC1C[CH]CC1 + [H] | 402.4 |
| propargyl | C#CCC1CCCC1 | C#CCC1C[CH]CC1 + [H] | 402.4 |
| cyanomethyl | N#CCC1CCCC1 | N#CCC1C[CH]CC1 + [H] | 403.1 |
| hydroxy | OC1CCCC1 | OC1C[CH]CC1 + [H] | 404.1 |
| nitro | O=[N+]([O-])C1CCCC1 | O=[N+]([O-])C1C[CH]CC1 + [H] | 407.8 |